## Computed conformers (isolated molecules, atoms numbered as in the SMILES, hydrogens last, from a machine-learned potential, ±0.1 kcal/mol)

### CN(C)COCBr

conformer,shape,relative energy (kcal/mol)
1,C1-N2-C4-O5 -63°; N2-C4-O5-C6 178°; C4-O5-C6-Br7 74°,0.00
2,C1-N2-C4-O5 162°; N2-C4-O5-C6 -62°; C4-O5-C6-Br7 -72°,0.16
3,C1-N2-C4-O5 -70°; N2-C4-O5-C6 165°; C4-O5-C6-Br7 70°,2.90
4,C1-N2-C4-O5 70°; N2-C4-O5-C6 62°; C4-O5-C6-Br7 -101°,3.08
5,C1-N2-C4-O5 166°; N2-C4-O5-C6 176°; C4-O5-C6-Br7 -76°,3.15

### CN(C)COCC#N

conformer,shape,relative energy (kcal/mol)
1,C1-N2-C4-O5 -165°; N2-C4-O5-C6 63°; C4-O5-C6-C7 66°,0.00
2,C1-N2-C4-O5 -164°; N2-C4-O5-C6 58°; C4-O5-C6-C7 -90°,1.13
3,C1-N2-C4-O5 168°; N2-C4-O5-C6 -64°; C4-O5-C6-C7 -178°,1.60
4,C1-N2-C4-O5 -65°; N2-C4-O5-C6 -180°; C4-O5-C6-C7 -180°,1.86
5,C1-N2-C4-O5 -70°; N2-C4-O5-C6 172°; C4-O5-C6-C7 65°,3.37

### CN(C)COCC(=O)O

conformer,shape,relative energy (kcal/mol)
1,C1-N2-C4-O5 71°; N2-C4-O5-C6 88°; C4-O5-C6-C7 -86°; O5-C6-C7-O8 -153°; C6-C7-O9-H20 3°; hydrogen bond O9-H···N2 1.71 Å,0.00
2,C1-N2-C4-O5 68°; N2-C4-O5-C6 66°; C4-O5-C6-C7 78°; O5-C6-C7-O8 -8°; C6-C7-O9-H20 179°,1.71
3,C1-N2-C4-O5 63°; N2-C4-O5-C6 178°; C4-O5-C6-C7 -77°; O5-C6-C7-O8 4°; C6-C7-O9-H20 180°,1.73
4,C1-N2-C4-O5 -65°; N2-C4-O5-C6 -180°; C4-O5-C6-C7 179°; O5-C6-C7-O8 180°; C6-C7-O9-H20 0°; hydrogen bond O9-H···O5 1.91 Å,1.94
5,C1-N2-C4-O5 -69°; N2-C4-O5-C6 -66°; C4-O5-C6-C7 174°; O5-C6-C7-O8 177°; C6-C7-O9-H20 2°; hydrogen bond O9-H···O5 1.91 Å,2.17

### CN(C)COCC(N)=O

conformer,shape,relative energy (kcal/mol)
1,C1-N2-C4-O5 64°; N2-C4-O5-C6 -178°; C4-O5-C6-C7 -178°; O5-C6-C7-N8 5°; C6-C7-N8-H20 -179°,0.00
2,C1-N2-C4-O5 -67°; N2-C4-O5-C6 -67°; C4-O5-C6-C7 178°; O5-C6-C7-N8 -6°; C6-C7-N8-H20 177°,0.29
3,C1-N2-C4-O5 65°; N2-C4-O5-C6 -176°; C4-O5-C6-C7 84°; O5-C6-C7-N8 14°; C6-C7-N8-H20 172°,0.30
4,C1-N2-C4-O5 171°; N2-C4-O5-C6 -109°; C4-O5-C6-C7 78°; O5-C6-C7-N8 -8°; C6-C7-N8-H20 -10°; hydrogen bond N8-H···N2 1.97 Å,0.69
5,C1-N2-C4-O5 167°; N2-C4-O5-C6 -70°; C4-O5-C6-C7 -87°; O5-C6-C7-N8 -11°; C6-C7-N8-H20 -172°,0.69

### CN(C)COC[C@@H]1CO1

conformer,shape,relative energy (kcal/mol)
1,C1-N2-C4-O5 165°; N2-C4-O5-C6 -68°; C4-O5-C6-C7 -75°; O5-C6-C7-C8 155°,0.00
2,C1-N2-C4-O5 -63°; N2-C4-O5-C6 -175°; C4-O5-C6-C7 92°; O5-C6-C7-C8 22°,0.03
3,C1-N2-C4-O5 68°; N2-C4-O5-C6 71°; C4-O5-C6-C7 93°; O5-C6-C7-C8 22°,0.27
4,C1-N2-C4-O5 -64°; N2-C4-O5-C6 -179°; C4-O5-C6-C7 -176°; O5-C6-C7-C8 -95°,0.48
5,C1-N2-C4-O5 -63°; N2-C4-O5-C6 -178°; C4-O5-C6-C7 176°; O5-C6-C7-C8 14°,0.72

### CN(C)COCCCO

conformer,shape,relative energy (kcal/mol)
1,C1-N2-C4-O5 -161°; N2-C4-O5-C6 77°; C4-O5-C6-C7 -135°; O5-C6-C7-C8 59°; C6-C7-C8-O9 52°; hydrogen bond O9-H···N2 2.00 Å,0.00
2,C1-N2-C4-O5 -63°; N2-C4-O5-C6 -179°; C4-O5-C6-C7 180°; O5-C6-C7-C8 -60°; C6-C7-C8-O9 71°; hydrogen bond O9-H···O5 1.97 Å,1.10
3,C1-N2-C4-O5 -171°; N2-C4-O5-C6 68°; C4-O5-C6-C7 -176°; O5-C6-C7-C8 61°; C6-C7-C8-O9 -72°; hydrogen bond O9-H···O5 1.96 Å,1.48
4,C1-N2-C4-O5 67°; N2-C4-O5-C6 69°; C4-O5-C6-C7 -178°; O5-C6-C7-C8 -58°; C6-C7-C8-O9 73°; hydrogen bond O9-H···O5 1.99 Å,1.73
5,C1-N2-C4-O5 -63°; N2-C4-O5-C6 174°; C4-O5-C6-C7 80°; O5-C6-C7-C8 58°; C6-C7-C8-O9 -68°; hydrogen bond O9-H···O5 2.01 Å,1.95